**Calculated enthalpies of isomers (isolated molecules, 298.15 K)**

C16H26N2O3 (±1.3 kJ/mol):

isomer                                   enthalpy above the lowest of these (kJ/mol)
CCOc1ccn(CN[C@@H]2CCO[C@@H]2OC2CCCC2)c1  0
CCOc1ccn(CN[C@@H]2CCO[C@H]2OC2CCCC2)c1   19

C6H8N2O2 (±1.9 kJ/mol):

isomer                    enthalpy above the lowest of these (kJ/mol)
N#CCCC(=O)CC(N)=O         0
NC(=O)CC#CCC(N)=O         68
CC(=O)O/C=N\CCC#N         69
CN(CC=O)C(=O)CC#N         87
CN(CC#N)C(=O)CC=O         95
N#CCCC(=O)C(=O)CN         99
N#CCC(=O)C(=O)CCN         104
COC(=O)C/N=C/CC#N         113
COC/C=N\C(=O)CC#N         162
CC(=O)CCC(=O)C=[N+]=[N-]  165
COCCC(=O)/N=C/C#N         183
CC(=O)CC(=O)CC=[N+]=[N-]  217

C10H18F2OS (±1 kJ/mol):

isomer                               enthalpy above the lowest of these (kJ/mol)
CO[C@@]1(C(C)(F)F)CS[C@H](C(C)C)C1   0
CO[C@@]1(C(C)(F)F)CS[C@@H](C(C)C)C1  6

C12H16N4O (±3 kJ/mol):

isomer                                   enthalpy above the lowest of these (kJ/mol)
O=C(Nc1ncncn1)[C@@H]1C[C@H]2CCC[C@H]2C1  0
Cc1nc(CCO)[nH]c1NCc1cccnc1               91
Cc1cc(CCc2ccoc2N(C)C)nnn1                332

C6H10OS (±0.8 kJ/mol):

isomer         enthalpy above the lowest of these (kJ/mol)
OCC/C=C/C=C\S  0
OCC/C=C\C=C\S  2
OCC/C=C\C=C/S  3

C14H20O2Si (±3 kJ/mol):

isomer                                      enthalpy above the lowest of these (kJ/mol)
C[Si](C)(C)[C@@H]1C(=O)OC[C@H]1Cc1ccccc1    0
Cc1ccc([C@@H]2C(=O)OC[C@H]2[Si](C)(C)C)cc1  9
C[Si](C)(C)[C@@H]1COC(=O)[C@H]1Cc1ccccc1    12
C[Si](C)(C)[C@@H](O)/C=C/C(=O)Cc1ccccc1     122
Cc1ccc([C@@H](O)/C=C/C(=O)[Si](C)(C)C)cc1   142
C[Si](C)(C)C(=O)/C=C/[C@@H](O)Cc1ccccc1     142
COc1ccc(CC(=O)/C=C/[Si](C)(C)C)cc1          148
C=C(CO/C=C\Oc1ccccc1)[Si](C)(C)C            253